Conformers, calculated (isolated molecules, atoms numbered as in the SMILES, hydrogens last, ±0.1 kcal/mol)

O=[N+]([O-])c1coc(S)n1:

conformer	shape	energy above the lowest (kcal/mol)
1	O1-N2-C4-C5 1°; O6-C7-S8-H11 179°	0.00
2	O1-N2-C4-C5 -179°; O6-C7-S8-H11 2°	0.58

CC(=O)CNC(=O)[C@H](N)O:

conformer	shape	energy above the lowest (kcal/mol)
1	C1-C2-C4-N5 180°; C2-C4-N5-C6 -170°; C4-N5-C6-O7 -1°; N5-C6-C8-N9 -35°; C6-C8-N9-H18 -73°; hydrogen bond O10-H···O7 2.01 Å	0.00
2	C1-C2-C4-N5 170°; C2-C4-N5-C6 -73°; C4-N5-C6-O7 -14°; N5-C6-C8-N9 -41°; C6-C8-N9-H18 174°; hydrogen bond O10-H···O7 2.00 Å	0.40
3	C1-C2-C4-N5 27°; C2-C4-N5-C6 -92°; C4-N5-C6-O7 2°; N5-C6-C8-N9 -35°; C6-C8-N9-H18 168°; hydrogen bond O10-H···O7 2.03 Å	1.58
4	C1-C2-C4-N5 -31°; C2-C4-N5-C6 94°; C4-N5-C6-O7 -2°; N5-C6-C8-N9 -34°; C6-C8-N9-H18 -75°; hydrogen bond O10-H···O7 2.03 Å	1.63
5	C1-C2-C4-N5 -179°; C2-C4-N5-C6 171°; C4-N5-C6-O7 1°; N5-C6-C8-N9 140°; C6-C8-N9-H18 30°	1.90

CC(=O)C/C=C(/O)Cc1ccc(Cl)cc1:

conformer	shape	energy above the lowest (kcal/mol)
1	C1-C2-C4-C5 76°; C2-C4-C5-C6 81°; C5-C6-O7-H22 158°; C5-C6-C8-C9 -128°; C6-C8-C9-C10 -95°	0.00
2	C1-C2-C4-C5 80°; C2-C4-C5-C6 82°; C5-C6-O7-H22 159°; C5-C6-C8-C9 -130°; C6-C8-C9-C10 -97°	0.01
3	C1-C2-C4-C5 -46°; C2-C4-C5-C6 -76°; C5-C6-O7-H22 -2°; C5-C6-C8-C9 107°; C6-C8-C9-C10 73°	0.08
4	C1-C2-C4-C5 -43°; C2-C4-C5-C6 -73°; C5-C6-O7-H22 -2°; C5-C6-C8-C9 102°; C6-C8-C9-C10 -115°	0.10
5	C1-C2-C4-C5 158°; C2-C4-C5-C6 -105°; C5-C6-O7-H22 1°; C5-C6-C8-C9 58°; C6-C8-C9-C10 34°	0.12

CC(=O)C/C=C(\O)Cc1ccc(Cl)cc1:

conformer	shape	energy above the lowest (kcal/mol)
1	C1-C2-C4-C5 -98°; C2-C4-C5-C6 -69°; C5-C6-O7-H22 22°; C5-C6-C8-C9 1°; C6-C8-C9-C10 -91°; hydrogen bond O7-H···O3 1.85 Å	0.00
2	C1-C2-C4-C5 -98°; C2-C4-C5-C6 -68°; C5-C6-O7-H22 22°; C5-C6-C8-C9 -111°; C6-C8-C9-C10 100°; hydrogen bond O7-H···O3 1.83 Å	0.34
3	C1-C2-C4-C5 98°; C2-C4-C5-C6 68°; C5-C6-O7-H22 -19°; C5-C6-C8-C9 -109°; C6-C8-C9-C10 -79°; hydrogen bond O7-H···O3 1.84 Å	0.66
4	C1-C2-C4-C5 -97°; C2-C4-C5-C6 -68°; C5-C6-O7-H22 21°; C5-C6-C8-C9 -115°; C6-C8-C9-C10 48°; hydrogen bond O7-H···O3 1.85 Å	0.79